Bond lengths and angles of Nc1ncnc(O)c1/C(=N\O)S(N)(=O)=O (computed, isolated molecules, atoms numbered as in the SMILES, hydrogens last)

{"bond": "N1-C2", "length_angstrom": 1.353}
{"bond": "C2:N3", "length_angstrom": 1.346}
{"bond": "N3:C4", "length_angstrom": 1.321}
{"bond": "C4:N5", "length_angstrom": 1.334}
{"bond": "N5:C6", "length_angstrom": 1.326}
{"bond": "C6-O7", "length_angstrom": 1.337}
{"bond": "C6:C8", "length_angstrom": 1.391}
{"bond": "C8-C9", "length_angstrom": 1.470}
{"bond": "C9=N10", "length_angstrom": 1.278}
{"bond": "N10-O11", "length_angstrom": 1.382}
{"bond": "C9-S12", "length_angstrom": 1.785}
{"bond": "S12-N13", "length_angstrom": 1.619}
{"bond": "S12=O14", "length_angstrom": 1.431}
{"bond": "S12=O15", "length_angstrom": 1.420}
{"bond": "C8:C2", "length_angstrom": 1.406}

{"angle": "N1-C2-N3", "value_degrees": 116.2}
{"angle": "N1-C2-C8", "value_degrees": 122.7}
{"angle": "N3-C2-C8", "value_degrees": 121.1}
{"angle": "C2-N3-C4", "value_degrees": 116.6}
{"angle": "N3-C4-N5", "value_degrees": 127.7}
{"angle": "C4-N5-C6", "value_degrees": 114.9}
{"angle": "N5-C6-O7", "value_degrees": 117.5}
{"angle": "N5-C6-C8", "value_degrees": 123.9}
{"angle": "O7-C6-C8", "value_degrees": 118.6}
{"angle": "C6-C8-C9", "value_degrees": 120.0}
{"angle": "C6-C8-C2", "value_degrees": 115.7}
{"angle": "C9-C8-C2", "value_degrees": 124.3}
{"angle": "C8-C9-N10", "value_degrees": 127.2}
{"angle": "C8-C9-S12", "value_degrees": 118.6}